## Computed enthalpies of isomers (isolated molecules, 298.15 K, ±0.3 kcal/mol)

### C9H9FOS

{"isomer": "O=C(/C=C\\CF)Cc1cccs1", "relative_enthalpy_kcal_per_mol": 0.4}
{"isomer": "O=C(/C=C/CF)Cc1cccs1", "relative_enthalpy_kcal_per_mol": 0.0}

### C16H22N4O2

{"isomer": "C[C@@H]1[C@@H](/C=N\\[C@@H]2CC[C@@H]3c4nonc4[C@@H]3CC2)C[C@@H]1/C=N/O", "relative_enthalpy_kcal_per_mol": 0.0}
{"isomer": "C[C@@H]1[C@H](/C=N\\O)C[C@@H]1/C=N\\[C@@H]1CC[C@@H]2c3nonc3[C@@H]2CC1", "relative_enthalpy_kcal_per_mol": 1.3}
{"isomer": "C[C@@H]1[C@H](/C=N/O)C[C@@H]1/C=N\\C1CC[C@@H]2c3nonc3[C@H]2CC1", "relative_enthalpy_kcal_per_mol": 5.6}
{"isomer": "C[C@@H]1[C@H](/C=N/O)C[C@@H]1/C=N\\[C@@H]1CC[C@@H]2c3nonc3[C@@H]2CC1", "relative_enthalpy_kcal_per_mol": 0.8}